Isomers (computed, isolated molecules, 298.15 K):

C10H14O2S (±0.6 kcal/mol)

isomer: ΔH relative to the lowest isomer listed (kcal/mol)
- CSCC(O)(O)c1ccc(C)cc1: 0.0
- CSCC(O)(O)Cc1ccccc1: 0.2
- CSC(O)(O)Cc1ccc(C)cc1: 2.1
- CC(=O)Oc1ccc(C(C)(C)C)s1: 6.2
- O[C@H](CS)[C@@H](O)Cc1ccccc1: 8.0
- O[C@@H](S)[C@@H](O)CCc1ccccc1: 8.5
- CSC[C@@H](CO)Oc1ccccc1: 21.3
- SCOCOCCc1ccccc1: 25.1
- O[C@@H](CC1CC1)[C@@H](O)c1cccs1: 34.6
- C=C[C@@H](S/C=C\CC(=O)O)C(=C)C: 35.1
- C=C[C@@H](S/C=C\OC(C)=O)C1CC1: 51.3
- C=C[C@@H](S/C=C\C(=O)OC)C1CC1: 51.3

C10H10O4S (±0.7 kcal/mol)

- CC(=O)O[C@@H]1COC(=O)[C@H]1c1cccs1: 0.0
- CC(=O)O[C@@H]1C(=O)OC[C@H]1c1cccs1: 2.2
- COC(=O)[C@@H]1COC(=O)[C@H]1c1cccs1: 4.3
- O=C(O)C[C@@H](O)/C=C/C(=O)c1cccs1: 10.5
- C=C[C@@H](OC(=O)CC(=O)O)c1cccs1: 10.5
- C=C[C@@H](OC(=O)Cc1cccs1)C(=O)O: 12.1

C6H12F2N2S2 (±0.2 kcal/mol)

- CS[C@@]1(C(F)F)N[C@H](N)CCS1: 0.0
- CS[C@@]1(C(F)F)N[C@@H](N)CCS1: 2.0

C12H20N6S2 (±0.3 kcal/mol)

- Sc1nnn(C[C@@]23CCCC[C@@H]2N[C@H]2SCNC[C@@H]23)n1: 0.0
- Sc1nnn(C[C@@]23CCCC[C@@H]2N[C@@H]2SCNC[C@@H]23)n1: 1.3
- Sc1nnn(C[C@@]23CCCC[C@@H]2N[C@@H]2SCNC[C@H]23)n1: 3.4
- Sc1nnn(C[C@@]23CCCC[C@H]2N[C@H]2SCNC[C@@H]23)n1: 6.6

C4H5NO3 (±0.4 kcal/mol)

- COC(=O)[C@@H](O)C#N: 0.0
- OCc1cc(O)on1: 26.7
- OCc1cc(O)no1: 27.0
- COc1cc(O)on1: 31.4

C9H7FO2 (±0.2 kcal/mol)

- C=C/C=C(/C(=O)F)c1ccco1: 0.0
- C=C/C=C(\C(=O)F)c1ccco1: 0.9

C5H9NO3S (±0.2 kcal/mol)

- C[S@@](=O)[C@H]1CC[C@@H]1[N+](=O)[O-]: 0.0
- C[S@@](=O)[C@@H]1CC[C@H]1[N+](=O)[O-]: 0.9
- C[S@@](=O)[C@@H]1CC[C@@H]1[N+](=O)[O-]: 4.0
- C[S@@](=O)[C@H]1CC[C@H]1[N+](=O)[O-]: 5.1

C6H12O2 (±0.4 kcal/mol)

- CCCC(=O)[C@@H](C)O: 0.0
- CCC1(C)OCCO1: 9.3
- OCC1CCOCC1: 11.6
- CC[C@@H]1CCOCO1: 11.8
- COCCCC(C)=O: 12.9
- CCCC(=O)COC: 16.3
- C=CC[C@@](C)(O)OC: 18.1
- CO[C@@H]1CC[C@@H]1CO: 32.5
- C=CCCOCOC: 36.0
- CCO/C=C/COC: 36.6
- CC(C)(C)[C@@H]1COO1: 79.5
- OOCCC1CCC1: 83.0